# Effects of one substituent, calculated (isolated molecules, 298.15 K, ±0.02 eV)

## Bond dissociation enthalpy

| substituent | molecule | product | bond dissociation enthalpy (eV) |
| --- | --- | --- | --- |
| vinyl | C=CCC(N)CCl | [CH2]C=C + N[CH]CCl | 2.889 |
| phenyl | NC(CCl)Cc1ccccc1 | N[CH]CCl + [CH2]c1ccccc1 | 3.014 |
| methoxy | COCC(N)CCl | [CH2]OC + N[CH]CCl | 3.381 |
| carbamoyl | NC(=O)CC(N)CCl | [CH2]C(N)=O + N[CH]CCl | 3.431 |
| cyclobutyl | NC(CCl)CC1CCC1 | N[CH]CCl + [CH2]C1CCC1 | 3.446 |
| methyl | CCC(N)CCl | [CH2]C + N[CH]CCl | 3.461 |
| isopropyl | CC(C)CC(N)CCl | [CH2]C(C)C + N[CH]CCl | 3.479 |
| 2-oxopropyl | CC(=O)CCC(N)CCl | [CH2]CC(C)=O + N[CH]CCl | 3.486 |
| nitro | NC(CCl)C[N+](=O)[O-] | N[CH]CCl + [CH2][N+](=O)[O-] | 3.495 |
| H | CC(N)CCl | [CH3] + N[CH]CCl | 3.516 |
| aminomethyl | NCCC(N)CCl | [CH2]CN + N[CH]CCl | 3.524 |
| hydroxymethyl | NC(CCl)CCO | N[CH]CCl + [CH2]CO | 3.607 |

| substituent | molecule | product | bond dissociation enthalpy (eV) |
| --- | --- | --- | --- |
| nitro | CC(C)(C)C(N)C(=O)OC[N+](=O)[O-] | CC(C)(C)[CH]C(=O)OC[N+](=O)[O-] + [NH2] | 3.470 |
| fluoro | CC(C)(C)C(N)C(=O)OCF | CC(C)(C)[CH]C(=O)OCF + [NH2] | 3.480 |
| mercapto | CC(C)(C)C(N)C(=O)OCS | CC(C)(C)[CH]C(=O)OCS + [NH2] | 3.485 |
| hydroxy | CC(C)(C)C(N)C(=O)OCO | CC(C)(C)[CH]C(=O)OCO + [NH2] | 3.487 |
| ethynyl | C#CCOC(=O)C(N)C(C)(C)C | C#CCOC(=O)[CH]C(C)(C)C + [NH2] | 3.502 |
| vinyl | C=CCOC(=O)C(N)C(C)(C)C | C=CCOC(=O)[CH]C(C)(C)C + [NH2] | 3.509 |
| isopropyl | CC(C)COC(=O)C(N)C(C)(C)C | CC(C)COC(=O)[CH]C(C)(C)C + [NH2] | 3.511 |
| ethyl | CCCOC(=O)C(N)C(C)(C)C | CCCOC(=O)[CH]C(C)(C)C + [NH2] | 3.515 |
| methylthio | CSCOC(=O)C(N)C(C)(C)C | CSCOC(=O)[CH]C(C)(C)C + [NH2] | 3.516 |
| tert-butyl | CC(C)(C)COC(=O)C(N)C(C)(C)C | CC(C)(C)[CH]C(=O)OCC(C)(C)C + [NH2] | 3.516 |
| phenyl | CC(C)(C)C(N)C(=O)OCc1ccccc1 | CC(C)(C)[CH]C(=O)OCc1ccccc1 + [NH2] | 3.541 |
| acetamido | CC(=O)NCOC(=O)C(N)C(C)(C)C | CC(=O)NCOC(=O)[CH]C(C)(C)C + [NH2] | 3.605 |

## Deprotonation enthalpy

| substituent | molecule | product | deprotonation enthalpy (eV) |
| --- | --- | --- | --- |
| carbamoyl | NC(=O)COC(=O)C(O)C(F)(F)F | NC(=O)COC(=O)C([O-])C(F)(F)F | 14.507 |
| methylsulfonyl | CS(=O)(=O)COC(=O)C(O)C(F)(F)F | CS(=O)(=O)COC(=O)C([O-])C(F)(F)F | 14.644 |
| nitro | O=C(OC[N+](=O)[O-])C(O)C(F)(F)F | O=C(OC[N+](=O)[O-])C([O-])C(F)(F)F | 14.784 |
| fluoro | O=C(OCF)C(O)C(F)(F)F | O=C(OCF)C([O-])C(F)(F)F | 15.071 |
| acetoxy | CC(=O)OCOC(=O)C(O)C(F)(F)F | CC(=O)OCOC(=O)C([O-])C(F)(F)F | 15.212 |
| mercapto | O=C(OCS)C(O)C(F)(F)F | O=C(OCS)C([O-])C(F)(F)F | 15.217 |
| dimethylamino | CN(C)COC(=O)C(O)C(F)(F)F | CN(C)COC(=O)C([O-])C(F)(F)F | 15.272 |
| acetamido | CC(=O)NCOC(=O)C(O)C(F)(F)F | CC(=O)NCOC(=O)C([O-])C(F)(F)F | 15.289 |
| amino | NCOC(=O)C(O)C(F)(F)F | NCOC(=O)C([O-])C(F)(F)F | 15.299 |
| isopropyl | CC(C)COC(=O)C(O)C(F)(F)F | CC(C)COC(=O)C([O-])C(F)(F)F | 15.308 |
| benzyl | O=C(OCCc1ccccc1)C(O)C(F)(F)F | O=C(OCCc1ccccc1)C([O-])C(F)(F)F | 15.316 |
| ethyl | CCCOC(=O)C(O)C(F)(F)F | CCCOC(=O)C([O-])C(F)(F)F | 15.400 |